**Proton affinities, calculated (gas phase, 298.15 K, ±0.03 eV)**

N#CCNS(=O)(=O)c1cccc(C(=O)O)c1

| ion formed | atom | proton affinity (eV) |
| --- | --- | --- |
| N#CCNS(=O)(=O)c1cccc(C(O)=[OH+])c1 | O | 8.886 |
| N#CCNS(=O)(=[OH+])c1cccc(C(=O)O)c1 | O | 8.214 |
| N#CCNS(=O)(=O)c1cccc(C(=O)[OH2+])c1 | O | 8.179 |
| [NH+]#CCNS(=O)(=O)c1cccc(C(=O)O)c1 | N | 8.104 |

N#CCNS(=O)(=O)c1cccc(C2CC2)c1

| ion formed | atom | proton affinity (eV) |
| --- | --- | --- |
| N#CCNS(=O)(=[OH+])c1cccc(C2CC2)c1 | O | 8.357 |
| [NH+]#CCNS(=O)(=O)c1cccc(C2CC2)c1 | N | 8.210 |

N#CCNS(=O)(=O)c1cccc(Cl)c1

| ion formed | atom | proton affinity (eV) |
| --- | --- | --- |
| N#CCNS(=O)(=[OH+])c1cccc(Cl)c1 | O | 8.170 |
| [NH+]#CCNS(=O)(=O)c1cccc(Cl)c1 | N | 8.126 |

N#CCNS(=O)(=O)c1cccc(N)c1

| ion formed | atom | proton affinity (eV) |
| --- | --- | --- |
| N#CCNS(=O)(=O)c1cccc([NH3+])c1 | N | 9.151 |
| N#CCNS(=O)(=[OH+])c1cccc(N)c1 | O | 8.450 |
| [NH+]#CCNS(=O)(=O)c1cccc(N)c1 | N | 8.263 |

N#CCNS(=O)(=O)c1cccc([N+](=O)[O-])c1

| ion formed | atom | proton affinity (eV) |
| --- | --- | --- |
| [NH+]#CCNS(=O)(=O)c1cccc([N+](=O)[O-])c1 | N | 8.018 |
| N#CCNS(=O)(=[OH+])c1cccc([N+](=O)[O-])c1 | O | 7.876 |

N#CCNS(=O)(=O)c1ccccc1

| ion formed | atom | proton affinity (eV) |
| --- | --- | --- |
| N#CCNS(=O)(=[OH+])c1ccccc1 | O | 8.302 |
| [NH+]#CCNS(=O)(=O)c1ccccc1 | N | 8.199 |

N#Cc1cccc(S(=O)(=O)NCC(=O)O)c1

| ion formed | atom | proton affinity (eV) |
| --- | --- | --- |
| N#Cc1cccc(S(=O)(=O)NCC(O)=[OH+])c1 | O | 8.543 |
| N#Cc1cccc(S(=O)(=[OH+])NCC(=O)O)c1 | O | 8.511 |
| [NH+]#Cc1cccc(S(=O)(=O)NCC(=O)O)c1 | N | 8.331 |

N#Cc1cccc(S(=O)(=O)NCC(F)(F)F)c1

| ion formed | atom | proton affinity (eV) |
| --- | --- | --- |
| [NH+]#Cc1cccc(S(=O)(=O)NCC(F)(F)F)c1 | N | 8.281 |
| N#Cc1cccc(S(=O)(=[OH+])NCC(F)(F)F)c1 | O | 8.022 |